## Calculated tautomeric equilibria (gas phase, 298.15 K, ±0.016 eV)

tautomer A: tautomer B | ΔH (A to B) (eV) | ΔG (A to B) (eV)
- C=CCC=C(O)N=[N+]=[N-]: C=CCCC(=O)N=[N+]=[N-] | -0.821 | -0.829
- C=C1NC(CN)=CS1: Cc1nc(CN)cs1 | -0.928 | -0.962
- ONc1nc[nH]n1: ONc1ncn[nH]1 | -0.069 | -0.060
- ONc1nnc[nH]1: ONc1ncn[nH]1 | -0.291 | -0.276
- ON=c1nc[nH][nH]1: ONc1ncn[nH]1 | -0.732 | -0.744
- COC(O)=CC#N: COC(=O)CC#N | -0.702 | -0.737
- NCN=C(O)C(N)F: NCNC(=O)C(N)F | -0.523 | -0.547
- NCNC(O)=C(N)F: NCNC(=O)C(N)F | -1.270 | -1.278
- N=C(F)C(O)NCN: NCNC(=O)C(N)F | -0.828 | -0.855
- CN=c1cccc[nH]1: CNc1ccccn1 | -0.607 | -0.606